**Computed dissociation curves (gas phase, molecules kept rigid in the shapes that they have in contact, zero with the same shapes far apart, ±0.1 kcal/mol)**

C=CC(=C)OC and S (hydrogen sulfide), C···S

distance (Å): energy (kcal/mol)
3.28: -1.6
3.48: -3.2
3.68: -3.5
3.88: -3.3
4.08: -2.9
4.38: -2.3
4.68: -1.7
5.18: -1.0
5.68: -0.6
6.68: -0.3
7.68: -0.1
9.68: 0.0

C=CC[C@@H](N)O and COC=O (methyl formate), N···O

2.70: -3.0
2.90: -4.9
3.10: -5.3
3.30: -5.1
3.50: -4.5
3.80: -3.6
4.10: -2.8
4.60: -1.7
5.10: -1.1
6.10: -0.5
7.10: -0.2
9.10: -0.1

CC(O)(O)C#N and N#Cc1ccccc1 (benzonitrile), H···N

1.87: -6.1
2.07: -8.2
2.27: -8.7
2.47: -8.4
2.67: -7.7
2.97: -6.4
3.27: -5.2
3.77: -3.5
4.27: -2.3
5.27: -1.0
6.27: -0.5
8.27: -0.2

c1cc[nH+]cc1 (pyridinium) and COC=O (methyl formate), H···O

1.27: -9.5
1.47: -18.4
1.67: -20.3
1.87: -19.3
2.07: -17.3
2.37: -14.2
2.67: -11.5
3.17: -8.4
3.67: -6.4
4.67: -4.1
5.67: -2.8
7.67: -1.6

CC (ethane) and CS(C)(=O)=O (dimethyl sulfone), C···S

3.74: -1.0
3.94: -2.0
4.14: -2.2
4.34: -2.1
4.54: -1.8
4.84: -1.4
5.14: -1.0
5.64: -0.6
6.14: -0.3
7.14: -0.1
8.14: -0.1
10.14: 0.0

S (hydrogen sulfide) and C (methane), S···C

3.69: -0.2
3.89: -0.6
4.09: -0.7
4.29: -0.6
4.49: -0.5
4.79: -0.4
5.09: -0.3
5.59: -0.1
6.09: -0.1
7.09: 0.0
8.09: 0.0
10.09: 0.0